Calculated vibrations of N#C[C@]1(CCO)NC[C@@H]2NCCC[C@H]2N1C(=O)O, C11H18N4O3 (gas phase, harmonic):

Frequencies (harmonic, cm-1): 40, 59, 78, 105, 115, 134, 141, 174, 201, 240, 253, 256, 299, 313, 326, 341, 370, 379, 414, 422, 442, 464, 502, 517, 548, 567, 576, 608, 653, 682, 728, 774, 801, 819, 856, 868, 883, 889, 918, 951, 959, 980, 1007, 1030, 1065, 1087, 1094, 1106, 1119, 1143, 1145, 1174, 1186, 1190, 1206, 1208, 1240, 1246, 1265, 1273, 1278, 1303, 1325, 1341, 1355, 1356, 1373, 1381, 1388, 1395, 1414, 1424, 1442, 1454, 1470, 1482, 1493, 1499, 1510, 1513, 1518, 1531, 1780, 2264, 2969, 2999, 3023, 3032, 3033, 3039, 3051, 3073, 3078, 3089, 3097, 3117, 3154, 3169, 3494, 3540, 3793, 3862
Zero-point energy: 192.0 kcal/mol
Entropy at 298.15 K (vibrations below 60 cm^-1 counted as 60): 536.5 J/(mol K)
Rotational constants (GHz): 0.698, 0.330, 0.266